Conformers, calculated (isolated molecules, atoms numbered as in the SMILES, hydrogens last, ±0.4 kJ/mol)

CC(=O)NC/C=C/Br:

conformer,shape,ΔE (kJ/mol)
1,C1-C2-N4-C5 -174°; C2-N4-C5-C6 94°; N4-C5-C6-C7 120°,0.0
2,C1-C2-N4-C5 178°; C2-N4-C5-C6 -114°; N4-C5-C6-C7 -120°,0.2
3,C1-C2-N4-C5 -179°; C2-N4-C5-C6 121°; N4-C5-C6-C7 119°,0.3
4,C1-C2-N4-C5 174°; C2-N4-C5-C6 -81°; N4-C5-C6-C7 102°,0.9
5,C1-C2-N4-C5 -179°; C2-N4-C5-C6 -100°; N4-C5-C6-C7 6°,1.8

CC(=O)NC/C=C\Br:

conformer,shape,ΔE (kJ/mol)
1,C1-C2-N4-C5 -177°; C2-N4-C5-C6 78°; N4-C5-C6-C7 113°,0.0
2,C1-C2-N4-C5 -175°; C2-N4-C5-C6 76°; N4-C5-C6-C7 111°,0.0
3,C1-C2-N4-C5 175°; C2-N4-C5-C6 -77°; N4-C5-C6-C7 -114°,1.1
4,C1-C2-N4-C5 -9°; C2-N4-C5-C6 -78°; N4-C5-C6-C7 132°,11.2
5,C1-C2-N4-C5 -12°; C2-N4-C5-C6 -87°; N4-C5-C6-C7 -128°,14.2

CN[C@H]1CNCO1:

conformer,shape,ΔE (kJ/mol)
1,C1-N2-C3-C4 -178°,0.0
2,C1-N2-C3-C4 -176°,3.6
3,C1-N2-C3-C4 -70°,4.6
4,C1-N2-C3-C4 86°,5.4
5,C1-N2-C3-C4 74°,10.3

Nc1ccccc1CO:

conformer,shape,ΔE (kJ/mol)
1,H10-N1-C2-C3 17°; C6-C7-C8-O9 -121°; C7-C8-O9-H18 56°; hydrogen bond N1-H···O9 2.18 Å,0.0
2,H10-N1-C2-C3 145°; C6-C7-C8-O9 -121°; C7-C8-O9-H18 -178°; hydrogen bond N1-H···O9 2.15 Å,5.9
3,H10-N1-C2-C3 -27°; C6-C7-C8-O9 -117°; C7-C8-O9-H18 -10°,12.3
4,H10-N1-C2-C3 -146°; C6-C7-C8-O9 -10°; C7-C8-O9-H18 -64°,14.5
5,H10-N1-C2-C3 -146°; C6-C7-C8-O9 -1°; C7-C8-O9-H18 -176°,16.9

CCc1ncccc1CN[C@H](C(=O)C1CCCCC1)c1nccs1:

conformer,shape,ΔE (kJ/mol)
1,C1-C2-C3-N4 -91°; C7-C8-C9-N10 -71°; C8-C9-N10-C11 -83°; C9-N10-C11-C12 -152°; N10-C11-C12-O13 17°; C12 on C14 equatorial; hydrogen bond N10-H···O13 2.10 Å,0.0
2,C1-C2-C3-N4 -6°; C7-C8-C9-N10 -20°; C8-C9-N10-C11 -77°; C9-N10-C11-C12 -67°; N10-C11-C12-O13 105°; C12 on C14 equatorial,10.9
3,C1-C2-C3-N4 87°; C7-C8-C9-N10 104°; C8-C9-N10-C11 -168°; C9-N10-C11-C12 -162°; N10-C11-C12-O13 -114°; C12 on C14 equatorial,13.4
4,C1-C2-C3-N4 72°; C7-C8-C9-N10 -115°; C8-C9-N10-C11 81°; C9-N10-C11-C12 -80°; N10-C11-C12-O13 -22°; C12 on C14 equatorial,16.9
5,C1-C2-C3-N4 4°; C7-C8-C9-N10 -93°; C8-C9-N10-C11 63°; C9-N10-C11-C12 -170°; N10-C11-C12-O13 -177°; C12 on C14 equatorial,24.7

CC(=O)N[C@H](C)c1cn[nH]c1:

conformer,shape,ΔE (kJ/mol)
1,C1-C2-N4-C5 -175°; C2-N4-C5-C6 -159°; N4-C5-C7-C8 103°,0.0
2,C1-C2-N4-C5 -178°; C2-N4-C5-C6 -80°; N4-C5-C7-C8 76°,3.5
3,C1-C2-N4-C5 179°; C2-N4-C5-C6 -78°; N4-C5-C7-C8 85°,3.6
4,C1-C2-N4-C5 -174°; C2-N4-C5-C6 -153°; N4-C5-C7-C8 -67°,4.2
5,C1-C2-N4-C5 178°; C2-N4-C5-C6 62°; N4-C5-C7-C8 -111°,7.2